## Acidities of COCC(=O)NCN(C)C (computed, gas phase, 298.15 K, ±0.5 kcal/mol)

ion formed	atom	deprotonation enthalpy (kcal/mol)
COCC(=O)[N-]CN(C)C	N	357.1
CO[CH-]C(=O)NCN(C)C	C	375.2